# Conformers (computed, isolated molecules, atoms numbered as in the SMILES, hydrogens last, from a machine-learned potential, ±0.004 eV)

## CSc1cc(Cc2ccccc2)nc(C=O)n1

{"conformer": "1", "shape": "C1-S2-C3-C4 179°; C4-C5-C6-C7 -103°; C5-C6-C7-C8 101°; N13-C14-C15-O16 179°", "delta_e_ev": 0.000}
{"conformer": "2", "shape": "C1-S2-C3-C4 -180°; C4-C5-C6-C7 -92°; C5-C6-C7-C8 -66°; N13-C14-C15-O16 -179°", "delta_e_ev": 0.000}
{"conformer": "3", "shape": "C1-S2-C3-C4 178°; C4-C5-C6-C7 -106°; C5-C6-C7-C8 -85°; N13-C14-C15-O16 -178°", "delta_e_ev": 0.003}
{"conformer": "4", "shape": "C1-S2-C3-C4 -179°; C4-C5-C6-C7 -102°; C5-C6-C7-C8 82°; N13-C14-C15-O16 180°", "delta_e_ev": 0.007}
{"conformer": "5", "shape": "C1-S2-C3-C4 -180°; C4-C5-C6-C7 -112°; C5-C6-C7-C8 -101°; N13-C14-C15-O16 178°", "delta_e_ev": 0.013}

## CSc1cc(N(C)C)nc(CO)n1

{"conformer": "1", "shape": "C1-S2-C3-C4 179°; C4-C5-N6-C7 -168°; N9-C10-C11-O12 180°; C10-C11-O12-H26 0°; hydrogen bond O12-H···N13 1.99 Å", "delta_e_ev": 0.000}
{"conformer": "2", "shape": "C1-S2-C3-C4 180°; C4-C5-N6-C7 9°; N9-C10-C11-O12 2°; C10-C11-O12-H26 -2°; hydrogen bond O12-H···N9 1.99 Å", "delta_e_ev": 0.003}